**Enthalpies of isomers (calculated, gas phase, 298.15 K)**

C5H6FN (±0.7 kJ/mol):

isomer                enthalpy above the lowest of these (kJ/mol)
N#C[C@@H]1CC[C@H]1F   0
N#C[C@@H]1CC[C@@H]1F  7

C10H15NO (±2 kJ/mol):

isomer                            enthalpy above the lowest of these (kJ/mol)
CC(C)[C@@H]1C[C@@H](C#N)CCC1=O    0
CC(C)[C@@H]1CCC(=O)[C@@H](C#N)C1  11